Distorted molecules: calculated positions (Å) and forces (kcal/mol/Å, ±0.2); atoms in the order of the SMILES, hydrogens last

N#Cc1ccc(-c2ccc(C3CC3)s2)cc1

Energy above the relaxed shape: 57.8 kcal/mol

27
positions, forces
N 1.413 -6.601 2.005 -16.8 110.5 -27.4
C 1.230 -5.442 1.694 21.8 -166.5 38.5
C 1.011 -4.162 1.288 2.1 129.1 -16.4
C 1.762 -3.067 1.846 14.0 -51.2 21.8
C 1.598 -1.748 1.519 24.4 -7.5 5.4
C 0.651 -1.468 0.594 -77.6 44.7 -72.6
C 0.339 -0.098 0.170 45.2 80.6 49.7
C 0.735 1.118 0.907 -29.4 -39.1 2.4
C 0.250 2.336 0.302 24.1 -68.3 -2.7
C -0.321 1.989 -0.924 9.0 138.8 30.7
C -0.815 3.042 -1.855 39.2 3.6 -39.8
C -1.453 4.323 -1.329 15.9 5.0 -125.0
C -2.246 3.221 -2.027 21.5 85.1 -106.6
S -0.398 0.452 -1.274 -7.3 -106.4 -20.7
C -0.203 -2.423 -0.032 80.1 -43.3 71.9
C 0.056 -3.731 0.337 -53.8 -97.1 -17.3
H 2.512 -3.329 2.586 0.2 0.6 -1.6
H 2.285 -0.973 1.876 -11.1 -10.0 0.6
H 1.155 1.016 1.946 -8.3 6.8 -31.0
H 0.474 3.313 0.684 -6.2 5.5 -3.4
H -0.232 3.193 -2.850 -18.4 -9.5 46.1
H -1.608 4.450 -0.355 -9.4 10.3 85.8
H -1.276 5.258 -1.972 -5.1 -36.2 30.7
H -2.605 3.472 -3.089 13.3 -9.6 40.7
H -2.917 2.710 -1.526 -66.2 -58.3 60.9
H -1.013 -2.261 -0.632 -38.0 23.0 -35.0
H -0.633 -4.657 -0.052 36.8 59.5 14.3

C=C(/C=C/S(C)(=O)=O)C(=O)O

Energy above the relaxed shape: 115.3 kcal/mol

19
positions, forces
C 2.184 1.824 -0.991 -84.7 -110.8 93.6
C 0.828 1.089 -0.947 226.0 69.9 123.7
C 0.454 0.338 0.344 139.3 62.5 -59.5
C -0.716 -0.163 0.454 34.0 -48.9 114.2
S -0.891 -1.051 1.963 -167.5 -52.9 -153.8
C -1.141 -2.731 1.446 -70.7 46.5 -61.0
O -2.105 -0.659 2.516 -60.8 30.7 37.2
O 0.229 -1.099 2.657 216.2 16.9 134.5
C 0.117 1.549 -1.965 -274.2 -205.7 8.2
O -1.006 0.853 -2.111 51.0 39.6 9.0
O 0.322 2.345 -2.820 146.4 168.1 -75.3
H 2.900 1.584 -0.111 -23.0 17.1 -44.5
H 2.354 2.478 -1.777 15.8 22.9 -26.5
H 1.433 0.292 1.058 -70.3 -4.5 -33.7
H -1.421 -0.112 -0.227 -78.6 5.5 -70.1
H -2.046 -2.589 0.646 44.8 -22.4 47.4
H -1.421 -3.219 2.355 -6.3 -13.6 5.2
H -0.296 -3.113 0.938 19.6 -11.5 -5.8
H -0.249 2.424 -3.524 -56.9 -9.5 -42.9

O[C@@H]1C=CCC[C@H]1C1CCC1

Energy above the relaxed shape: 131.8 kcal/mol

27
positions, forces
O 1.847 0.343 1.528 -77.5 -19.8 140.9
C 0.893 1.164 0.803 122.0 -189.1 -134.9
C 0.445 2.224 1.427 -105.6 238.4 131.3
C -0.840 2.841 1.320 138.6 -262.2 -126.3
C -1.681 1.999 0.311 -89.9 107.1 86.2
C -1.056 1.061 -0.535 49.4 31.4 -91.4
C -0.155 0.200 0.149 70.6 -51.3 46.7
C 0.398 -0.986 -0.682 38.1 75.5 -67.8
C 1.191 -2.136 -0.230 61.4 33.0 173.5
C 0.682 -3.023 -1.210 -116.7 -13.9 41.0
C -0.494 -2.040 -1.303 4.8 47.5 -61.0
H 1.244 0.153 2.520 67.9 10.8 -92.5
H 1.767 1.334 0.049 -46.5 19.3 -1.6
H 1.119 2.814 2.132 -8.8 -26.0 -23.8
H -1.193 3.591 1.751 -60.4 146.7 87.4
H -2.565 1.571 0.886 23.3 2.3 -10.6
H -2.182 2.808 -0.236 -3.7 -8.2 -12.7
H -1.809 0.460 -0.960 -19.5 -7.4 -35.7
H -0.334 1.740 -1.323 -50.2 -48.7 32.8
H -0.583 -0.402 0.964 -14.7 15.8 10.9
H 1.024 -0.561 -1.530 -17.9 0.8 11.6
H 2.248 -2.042 -0.046 14.7 5.4 -10.9
H 0.872 -2.175 0.930 2.4 -27.9 -51.9
H 0.346 -3.991 -1.034 -6.2 -41.3 25.0
H 1.157 -3.102 -2.052 72.6 5.6 -108.9
H -1.260 -2.175 -0.659 -54.9 -31.1 54.8
H -0.987 -1.694 -2.211 6.7 -12.7 -12.2

CC[C@@H](C=O)/C=C\NC(C)=O

Energy above the relaxed shape: 160.3 kcal/mol

24
positions, forces
C 2.356 -1.808 1.773 187.6 62.2 196.4
C 1.146 -2.146 1.278 -10.6 52.6 -185.8
C 0.612 -0.842 0.496 -5.2 -76.4 10.5
C 1.552 -0.474 -0.591 -22.7 198.8 -31.7
O 1.657 0.846 -1.000 -16.5 -152.8 52.4
C -0.732 -1.226 0.040 -42.7 163.7 -90.8
C -1.596 -0.301 -0.641 5.1 -59.7 32.3
N -1.368 1.089 -0.670 257.4 -111.5 95.6
C -2.042 1.992 -1.108 -273.3 39.0 -183.0
C -1.603 3.367 -1.438 -149.4 15.4 46.2
O -3.191 1.506 -1.683 71.8 71.0 52.1
H 2.968 -2.501 2.484 -34.8 0.4 -30.9
H 3.217 -1.409 1.266 -7.3 5.5 -33.2
H 2.304 -0.931 2.698 -10.0 -42.5 -58.5
H 1.219 -2.865 0.436 -5.3 -3.5 16.1
H 0.534 -2.416 1.968 -97.5 -43.1 92.8
H 0.293 -0.038 1.073 23.3 41.5 37.4
H 2.113 -1.116 -1.184 21.2 -37.2 -16.3
H -1.112 -2.117 -0.084 -26.8 -116.0 -5.0
H -2.559 -0.735 -1.099 37.5 32.1 20.5
H -0.247 1.413 -0.623 -73.5 -37.5 8.9
H -0.909 3.564 -0.754 74.0 40.8 55.7
H -2.647 4.128 -1.252 78.5 -53.0 -19.6
H -1.280 3.315 -2.400 19.2 10.3 -62.1